## Electron affinities of radicals (computed, gas phase, 298.15 K, machine-learned potential, ±0.6 kcal/mol)

radical                    anion                       electron affinity (kcal/mol)
C=CC=C(C=O)c1ccc([NH])cc1  C=CC=C(C=O)c1ccc([NH-])cc1  48.7